Bond dissociation enthalpies, computed (gas phase, 298.15 K, some bonds left out, ±2 kJ/mol):

O=C(OCS)C(O)C1CC1

bond: radicals formed | bond dissociation enthalpy (kJ/mol)
- C-O: O=[C]C(O)C1CC1 + [O]CS | 423
- C-S: [CH2]OC(=O)C(O)C1CC1 + sulfanyl radical, [SH] | 313
- C-C: O=[C]OCS + O[CH]C1CC1 | 377
- C-O: O=C([CH]C1CC1)OCS + hydroxyl radical, [OH] | 361
- C-C: O=C([CH]O)OCS + [CH]1CC1 | 356
- C-H: O=C(O[CH]S)C(O)C1CC1 + hydrogen atom, [H] | 409
- S-H: O=C(OC[S])C(O)C1CC1 + hydrogen atom, [H] | 368
- C-H: O=C(OCS)[C](O)C1CC1 + hydrogen atom, [H] | 343
- O-H: [O]C(C(=O)OCS)C1CC1 + hydrogen atom, [H] | 464
- C-H: O=C(OCS)C(O)[C]1CC1 + hydrogen atom, [H] | 453
- C-H: O=C(OCS)C(O)C1[CH]C1 + hydrogen atom, [H] | 462

CS(=O)(=O)C=C=O

- C-S: methyl radical, [CH3] + O=C=C[S](=O)=O | 304
- C-S: C[S](=O)=O + [CH]=C=O | 309
- C-H: [CH2]S(=O)(=O)C=C=O + hydrogen atom, [H] | 434
- C-H: CS(=O)(=O)[C]=C=O + hydrogen atom, [H] | 443

COc1ccc(C(=O)C(=O)S(C)(=O)=O)cc1

- C-O: methyl radical, [CH3] + CS(=O)(=O)C(=O)C(=O)c1ccc([O])cc1 | 287
- C-O: methoxy radical, C[O] + CS(=O)(=O)C(=O)C(=O)c1cc[c]cc1 | 436
- C-C: COc1cc[c]cc1 + CS(=O)(=O)C(=O)[C]=O | 400
- C-S: COc1ccc(C(=O)[C]=O)cc1 + C[S](=O)=O | 216
- C-S: COc1ccc(C(=O)C(=O)[S](=O)=O)cc1 + methyl radical, [CH3] | 277
- C-H: [CH2]Oc1ccc(C(=O)C(=O)S(C)(=O)=O)cc1 + hydrogen atom, [H] | 413
- C-H: COc1[c]cc(C(=O)C(=O)S(C)(=O)=O)cc1 + hydrogen atom, [H] | 474
- C-H: COc1c[c]c(C(=O)C(=O)S(C)(=O)=O)cc1 + hydrogen atom, [H] | 473
- C-H: [CH2]S(=O)(=O)C(=O)C(=O)c1ccc(OC)cc1 + hydrogen atom, [H] | 432

CCc1c[nH]c(OC)n1

- C-C: methyl radical, [CH3] + [CH2]c1c[nH]c(OC)n1 | 324
- C-C: ethyl radical, [CH2]C + COc1n[c]c[nH]1 | 456
- C-O: CCc1c[nH][c]n1 + methoxy radical, C[O] | 459
- C-O: CCc1c[nH]c([O])n1 + methyl radical, [CH3] | 227
- C-H: [CH2]Cc1c[nH]c(OC)n1 + hydrogen atom, [H] | 426
- C-H: C[CH]c1c[nH]c(OC)n1 + hydrogen atom, [H] | 365
- C-H: CCc1[c][nH]c(OC)n1 + hydrogen atom, [H] | 504
- N-H: CCC1=C[N]C(OC)=N1 + hydrogen atom, [H] | 358
- C-H: [CH2]Oc1nc(CC)c[nH]1 + hydrogen atom, [H] | 414

C=CC(C=O)OC=COC(F)(F)F

- C-C: vinyl radical, [CH]=C + O=C[CH]OC=COC(F)(F)F | 369
- C-C: C=C[CH]OC=COC(F)(F)F + formyl radical, [CH]=O | 274
- C-O: C=C[CH]C=O + [O]C=COC(F)(F)F | 161
- C-O: C=CC([O])C=O + [CH]=COC(F)(F)F | 416
- C-O: [CH]=COC(C=C)C=O + [O]C(F)(F)F | 443
- C-O: C=CC(C=O)OC=C[O] + F[C](F)F | 294
- C-F: C=CC(C=O)OC=CO[C](F)F + fluorine atom, [F] | 536
- C-H: [CH]=CC(C=O)OC=COC(F)(F)F + hydrogen atom, [H] | 469
- C-H: C=[C]C(C=O)OC=COC(F)(F)F + hydrogen atom, [H] | 463
- C-H: C=C[C](C=O)OC=COC(F)(F)F + hydrogen atom, [H] | 322
- C-H: C=CC([C]=O)OC=COC(F)(F)F + hydrogen atom, [H] | 376
- C-H: C=CC(C=O)O[C]=COC(F)(F)F + hydrogen atom, [H] | 468
- C-H: C=CC(C=O)OC=[C]OC(F)(F)F + hydrogen atom, [H] | 468

N#Cc1ccc(O)o1

- C-O: N#Cc1cc[c]o1 + hydroxyl radical, [OH] | 500
- C-H: N#Cc1[c]cc(O)o1 + hydrogen atom, [H] | 505
- C-H: N#Cc1c[c]c(O)o1 + hydrogen atom, [H] | 512
- O-H: N#Cc1ccc([O])o1 + hydrogen atom, [H] | 292

CC(C)(C)CC(O)C(=O)NCN

- C-C: methyl radical, [CH3] + C[C](C)CC(O)C(=O)NCN | 353
- C-C: tert-butyl radical, C[C](C)C + [CH2]C(O)C(=O)NCN | 360
- C-C: [CH2]C(C)(C)C + NCNC(=O)[CH]O | 312
- C-O: CC(C)(C)C[CH]C(=O)NCN + hydroxyl radical, [OH] | 370
- C-C: CC(C)(C)C[CH]O + NCN[C]=O | 352
- C-N: CC(C)(C)CC(O)[C]=O + [NH]CN | 413
- C-N: CC(C)(C)CC(O)C([NH])=O + [CH2]N | 389
- C-N: [CH2]NC(=O)C(O)CC(C)(C)C + amino radical, [NH2] | 344
- C-H: [CH2]C(C)(C)CC(O)C(=O)NCN + hydrogen atom, [H] | 416
- C-H: CC(C)(C)[CH]C(O)C(=O)NCN + hydrogen atom, [H] | 415
- C-H: CC(C)(C)C[C](O)C(=O)NCN + hydrogen atom, [H] | 341
- O-H: CC(C)(C)CC([O])C(=O)NCN + hydrogen atom, [H] | 433
- N-H: CC(C)(C)CC(O)C(=O)[N]CN + hydrogen atom, [H] | 450
- C-H: CC(C)(C)CC(O)C(=O)N[CH]N + hydrogen atom, [H] | 390
- N-H: CC(C)(C)CC(O)C(=O)NC[NH] + hydrogen atom, [H] | 424

COCC(C)(C)C#N

- C-O: methyl radical, [CH3] + CC(C)(C#N)C[O] | 351
- C-O: methoxy radical, C[O] + [CH2]C(C)(C)C#N | 366
- C-C: [CH2]OC + C[C](C)C#N | 320
- C-C: COC[C](C)C#N + methyl radical, [CH3] | 341
- C-C: COC[C](C)C + [C]#N | 497
- C-H: [CH2]OCC(C)(C)C#N + hydrogen atom, [H] | 405
- C-H: CO[CH]C(C)(C)C#N + hydrogen atom, [H] | 401
- C-H: [CH2]C(C)(C#N)COC + hydrogen atom, [H] | 433